Deprotonation enthalpies (calculated, gas phase, 298.15 K, from a machine-learned potential, ±2 kJ/mol)

**FC(F)CS**

| ion formed | atom | deprotonation enthalpy (kJ/mol) |
| --- | --- | --- |
| FC(F)C[S-] | S | 1444 |

**CC1OCNCC1O**

| ion formed | atom | deprotonation enthalpy (kJ/mol) |
| --- | --- | --- |
| CC1OCNCC1[O-] | O | 1534 |
| CC1OC[N-]CC1O | N | 1562 |

**NC(CC1CC1)c1ccco1**

| ion formed | atom | deprotonation enthalpy (kJ/mol) |
| --- | --- | --- |
| [NH-]C(CC1CC1)c1ccco1 | N | 1623 |

**OB(O)C(Cl)CCOC(F)(F)F**

| ion formed | atom | deprotonation enthalpy (kJ/mol) |
| --- | --- | --- |
| [O-]B(O)C(Cl)CCOC(F)(F)F | O | 1441 |

**CN(C)c1cccc(NC(=O)CC(N)=O)c1**

| ion formed | atom | deprotonation enthalpy (kJ/mol) |
| --- | --- | --- |
| CN(C)c1cccc([N-]C(=O)CC(N)=O)c1 | N | 1423 |
| CN(C)c1cccc(NC(=O)[CH-]C(N)=O)c1 | C | 1429 |
| CN(C)c1cccc(NC(=O)CC([NH-])=O)c1 | N | 1435 |

**O=[N+]([O-])C1CCNCC1**

| ion formed | atom | deprotonation enthalpy (kJ/mol) |
| --- | --- | --- |
| O=[N+]([O-])[C-]1CCNCC1 | C | 1488 |
| O=[N+]([O-])C1CC[N-]CC1 | N | 1581 |

**CC(=O)C1CC(=O)N(Cc2ccccc2)C1**

| ion formed | atom | deprotonation enthalpy (kJ/mol) |
| --- | --- | --- |
| [CH2-]C(=O)C1CC(=O)N(Cc2ccccc2)C1 | C | 1487 |
| CC(=O)[C-]1CC(=O)N(Cc2ccccc2)C1 | C | 1488 |
| CC(=O)C1[CH-]C(=O)N(Cc2ccccc2)C1 | C | 1511 |

**NCCNC(=O)C(N)F**

| ion formed | atom | deprotonation enthalpy (kJ/mol) |
| --- | --- | --- |
| NCC[N-]C(=O)C(N)F | N | 1463 |
| NCCNC(=O)[C-](N)F | C | 1568 |